Calculated positions (Å), a relaxed molecule. Atoms in the order of the SMILES, hydrogens last

N#C[C@@H](N)C[N+](=O)[O-]:

atom x y z
N1 2.16 -1.63 1.49
C2 1.34 -1.19 0.79
C3 0.26 -0.62 -0.04
N4 -1.07 -1.03 0.35
C5 0.36 0.89 0.00
N6 -0.60 1.48 -0.98
O7 -0.55 1.04 -2.12
O8 -1.33 2.37 -0.58
H9 0.43 -0.94 -1.07
H10 -1.21 -0.91 1.35
H11 -1.24 -2.00 0.13
H12 0.10 1.29 0.98
H13 1.35 1.23 -0.29

Double bond: N6=O7
Triple bond: N1#C2

Angles: N1–C2–C3 177°, C2–C3–N4 114°, C2–C3–C5 109°, N4–C3–C5 110°, C3–C5–N6 110°, C5–N6–O7 116°, C5–N6–O8 117°, O7–N6–O8 126°